Relaxed molecules, calculated positions (Å). Atoms in the order of the SMILES, hydrogens last

C#CC[C@H](Cl)CC[SiH3]

19
C#CC[C@H](Cl)CC[SiH3]
C 1.721 2.428 1.824
C 1.962 1.666 0.921
C 2.228 0.709 -0.152
C 1.266 -0.476 -0.086
Cl 1.805 -1.686 -1.301
C -0.178 -0.086 -0.342
C -1.170 -1.231 -0.158
Si -2.943 -0.706 -0.442
H 1.516 3.107 2.613
H 2.127 1.197 -1.122
H 3.252 0.347 -0.074
H 1.359 -0.973 0.879
H -0.248 0.324 -1.353
H -0.412 0.728 0.349
H -0.929 -2.046 -0.844
H -1.084 -1.638 0.852
H -3.861 -1.850 -0.267
H -3.096 -0.172 -1.812
H -3.315 0.357 0.514

CC(C)CC(=O)O/N=C/CN

25
CC(C)CC(=O)O/N=C/CN
C 0.094 2.002 2.345
C -0.565 0.642 2.531
C -0.348 0.125 3.948
C -0.029 -0.366 1.521
C -0.433 -0.049 0.105
O -1.336 0.654 -0.236
O 0.392 -0.730 -0.751
N 0.038 -0.540 -2.111
C 0.826 -1.220 -2.841
C 0.659 -1.188 -4.334
N -0.407 -0.356 -4.853
H 1.168 1.934 2.527
H -0.316 2.727 3.049
H -0.064 2.386 1.339
H -1.635 0.749 2.352
H -0.741 0.830 4.679
H -0.841 -0.835 4.103
H 0.717 -0.007 4.151
H -0.412 -1.367 1.737
H 1.060 -0.435 1.573
H 1.617 -1.827 -2.404
H 1.608 -0.867 -4.771
H 0.510 -2.214 -4.677
H -1.288 -0.646 -4.451
H -0.275 0.597 -4.537

CC(C)[C@H](CN)CO

23
CC(C)[C@H](CN)CO
C -0.688 -1.094 -1.810
C -0.678 -0.524 -0.395
C -1.262 -1.546 0.577
C 0.736 -0.087 0.018
C 0.797 0.457 1.446
N -0.054 1.648 1.598
C 1.344 0.927 -0.953
O 0.524 2.061 -1.162
H -1.680 -1.466 -2.063
H -0.418 -0.343 -2.548
H 0.011 -1.929 -1.895
H -1.319 0.361 -0.400
H -1.392 -1.142 1.581
H -2.239 -1.883 0.231
H -0.615 -2.423 0.652
H 1.378 -0.976 -0.007
H 0.551 -0.332 2.163
H 1.823 0.764 1.652
H 0.127 2.095 2.487
H -1.030 1.380 1.605
H 1.503 0.472 -1.930
H 2.328 1.226 -0.572
H 0.254 2.350 -0.278

O=C(CP(=O)(O)O)OCC1CC1

23
O=C(CP(=O)(O)O)OCC1CC1
O -1.011 -1.156 1.267
C -1.127 -0.351 0.364
C -2.246 -0.371 -0.643
P -2.677 -2.047 -1.159
O -3.790 -2.153 -2.090
O -1.284 -2.554 -1.748
O -2.882 -2.816 0.194
O -0.283 0.650 0.163
C 0.820 0.725 1.102
C 1.692 1.858 0.688
C 3.162 1.753 0.985
C 2.669 1.642 -0.430
H -3.138 0.050 -0.175
H -1.995 0.230 -1.513
H -1.423 -3.056 -2.557
H -2.231 -2.512 0.855
H 1.358 -0.221 1.075
H 0.407 0.858 2.100
H 1.247 2.840 0.767
H 3.680 2.652 1.276
H 3.510 0.851 1.466
H 2.858 2.466 -1.099
H 2.682 0.665 -0.891